Fish of single atoms of Mg and O, Mg4O11, calculated:

Start (Å):
Mg (5.57, 0.01, 0.00); O (3.85, 0.89, -0.03); O (2.09, 1.82, -0.10); Mg (0.44, 2.68, -0.12); O (-1.16, 1.60, -0.01); O (-2.63, 0.46, -0.12); O (-4.06, -0.84, -0.03); Mg (-5.48, -1.93, -0.10); O (-5.48, 0.08, 0.08); O (-5.58, 1.93, -0.00); O (-4.07, 0.92, 0.02); Mg (-1.20, -1.72, 0.14); O (0.20, -2.71, -0.01); O (2.00, -1.71, -0.15); O (3.75, -0.98, -0.01)

Relaxed: Mg4O11
Energy released: 23.4 eV, ±2%

Heated to 2200 K, 1.5 ps at each temperature: Mg4O7 and 2 O2 (oxygen)

---

Heart of single atoms of H and O, H10O10:

Start (Å):
O (0.13, 1.12, -0.00); H (0.50, 2.06, -0.01); O (1.29, 2.47, -0.00); H (2.29, 2.33, -0.08); O (3.13, 1.72, 0.03); H (3.31, 0.85, -0.03); O (2.96, -0.17, -0.13); H (2.45, -0.92, 0.07); O (1.63, -1.61, -0.04); H (0.90, -2.28, -0.00); O (0.19, -3.10, -0.21); H (-0.90, -2.36, 0.03); O (-1.59, -1.63, -0.01); H (-2.38, -0.97, -0.13); O (-3.08, -0.12, 0.09); H (-3.26, 0.80, 0.08); O (-3.09, 1.69, 0.04); H (-2.28, 2.44, 0.00); O (-1.24, 2.37, -0.11); H (-0.49, 1.97, -0.21)

Relaxed: H2O3, H2O and 6 HO
Energy released: 24.8 eV, ±2%

Heated to 2200 K, 1.5 ps at each temperature: 2 H2O2, HO2, H2O and 3 HO

---

Star of single atoms of H, O and S, H6S7O7:

Start (Å):
S (0.01, 4.77, -0.01); O (-0.36, 3.33, 0.00); S (-1.38, 0.82, 0.04); O (-1.79, -0.39, 0.02); H (-2.21, -1.88, -0.03); S (-2.54, -3.01, 0.01); O (-1.29, -2.73, 0.00); H (-0.25, -1.93, 0.13); S (0.98, -1.11, -0.01); O (2.21, -0.23, 0.02); H (3.27, 0.45, 0.05); S (4.39, 1.29, -0.02); O (2.05, 1.44, -0.07); H (0.52, 1.44, -0.09); S (-2.05, 1.54, -0.14); O (-3.37, 1.53, 0.06); H (-3.22, 0.49, 0.10); S (1.18, -2.74, -0.10); O (2.37, -3.59, -0.06); H (2.21, -1.80, -0.05)

Relaxed: HS2O2, H2SO, 3 HSO and SO
Energy released: 9776 kJ/mol, ±2%

Relaxed positions (Å):
S (0.22, 5.15, -0.27); O (-0.03, 3.88, -1.00); S (-1.58, 1.50, 0.55); O (-1.96, 0.07, 0.36); H (-2.79, -1.95, 1.01); S (-2.70, -3.30, 0.87); O (-1.37, -3.50, 0.20); H (0.20, -2.00, -0.00); S (0.92, -0.85, 0.08); O (2.35, -1.29, -0.05); H (3.58, 0.68, -0.07); S (3.61, 2.02, 0.06); O (2.00, 2.25, 0.41); H (1.54, 2.42, -0.42); S (-2.81, 2.64, -0.64); O (-4.30, 2.09, -0.19); H (-4.48, 1.29, -0.70); S (2.30, -4.15, -0.15); O (2.50, -5.63, -0.14); H (3.55, -3.63, -0.04)

Heated to 2200 K, 1.5 ps at each temperature: H2SO, 4 HSO and 2 SO